Distorted molecules: computed forces (eV/Å, ±0.009) and positions (Å); atoms in the order of the SMILES, hydrogens last

CC(=O)OCN(C)/C=C\F

Energy above the relaxed shape: 0.22 eV

atom Fx Fy Fz x y z
C1 1.74 1.07 2.36 2.33 1.64 -1.17
C2 -0.72 0.28 -0.52 1.68 1.03 0.04
O3 0.12 0.23 -0.32 2.17 0.32 0.88
O4 0.91 -0.57 0.04 0.36 1.41 0.07
C5 -1.15 1.19 0.17 -0.42 0.79 1.12
N6 0.00 0.19 -0.06 -1.14 -0.36 0.72
C7 1.09 1.39 0.75 -2.18 -0.14 -0.31
C8 -1.56 -1.09 -1.50 -0.36 -1.51 0.70
C9 0.33 -0.21 0.29 -0.62 -2.65 0.02
F10 0.45 0.45 0.39 -1.71 -2.90 -0.77
H11 -0.52 -0.63 -1.29 1.96 1.24 -2.06
H12 -0.82 -0.23 -0.33 3.44 1.53 -1.06
H13 -0.22 -0.39 -0.18 2.16 2.73 -1.14
H14 0.30 -0.35 0.11 -1.15 1.59 1.35
H15 0.04 -0.13 0.01 0.22 0.60 1.97
H16 -0.89 -1.06 0.10 -2.90 -0.90 -0.27
H17 0.33 -0.53 0.05 -2.67 0.84 -0.11
H18 0.18 -0.04 -0.47 -1.75 -0.09 -1.29
H19 0.59 0.09 0.37 0.51 -1.52 1.30
H20 -0.19 0.34 0.02 0.02 -3.52 0.09

CO[C@@](O)(CN(C)C)C1CCC1

Energy above the relaxed shape: 0.15 eV

atom Fx Fy Fz x y z
C1 0.03 -0.01 0.01 -2.29 -0.44 1.51
O2 0.01 0.00 -0.02 -1.68 0.20 0.40
C3 -0.01 -0.01 0.06 -0.30 -0.09 0.23
O4 -0.01 0.01 -0.04 -0.09 -1.46 0.04
C5 0.02 -0.01 -0.01 0.11 0.65 -1.05
N6 0.13 0.16 -0.15 -0.35 -0.07 -2.24
C7 0.01 2.01 -0.53 0.57 0.09 -3.35
C8 -0.05 -0.04 0.00 -1.69 0.34 -2.65
C9 -0.01 0.03 -0.01 0.53 0.38 1.41
C10 0.00 0.02 -0.03 0.63 -0.49 2.69
C11 0.03 -0.02 0.00 2.12 -0.12 2.78
C12 -0.03 0.00 0.01 2.07 0.27 1.29
H13 -0.02 0.00 0.00 -3.36 -0.34 1.37
H14 0.00 0.01 0.00 -2.02 -1.50 1.55
H15 -0.01 -0.01 -0.01 -2.02 0.04 2.45
H16 0.00 -0.01 0.03 -0.26 -1.59 -0.91
H17 0.00 0.00 0.00 1.19 0.68 -1.08
H18 0.00 0.00 -0.02 -0.27 1.68 -1.02
H19 0.00 0.13 -0.02 0.23 -0.50 -4.19
H20 0.03 0.10 -0.01 1.56 -0.26 -3.06
H21 -0.16 -2.33 0.72 0.66 1.24 -3.71
H22 0.01 0.00 -0.01 -2.38 0.22 -1.82
H23 0.00 0.01 0.01 -2.02 -0.28 -3.48
H24 0.02 0.01 0.00 -1.71 1.39 -2.97
H25 0.01 -0.02 -0.01 0.24 1.40 1.66
H26 0.00 0.00 0.01 -0.01 -0.23 3.53
H27 0.00 0.00 0.01 0.50 -1.55 2.44
H28 -0.01 0.01 0.00 2.82 -0.90 3.08
H29 0.00 0.00 0.01 2.27 0.75 3.41
H30 0.01 -0.01 -0.01 2.33 -0.58 0.66
H31 0.01 0.01 0.00 2.62 1.15 0.97

O/N=C(\CC1CCC1)c1cccs1

Energy above the relaxed shape: 1.36 eV

atom Fx Fy Fz x y z
O1 2.28 -0.75 1.77 0.47 -3.00 0.25
N2 -0.97 0.46 -0.91 1.46 -1.96 0.56
C3 -1.46 -0.74 -0.29 1.17 -0.84 -0.03
C4 3.57 -2.58 -1.86 -0.08 -0.62 -0.94
C5 -2.84 3.93 1.67 -1.21 -0.05 -0.27
C6 0.22 -0.37 0.14 -2.04 -0.80 0.80
C7 3.83 2.16 -1.40 -3.35 -0.19 0.28
C8 -0.21 -4.59 1.37 -2.54 0.25 -1.06
C9 0.64 -2.00 1.42 2.02 0.31 0.18
C10 -4.51 1.67 -4.17 1.97 1.56 -0.30
C11 2.35 -1.09 1.61 2.91 2.46 0.12
C12 0.35 1.61 -0.15 3.77 1.76 0.97
S13 -0.33 -0.07 -0.42 3.36 0.16 1.29
H14 -1.32 1.63 -1.39 0.93 -3.75 0.78
H15 -0.17 0.57 0.47 -0.30 -1.62 -1.38
H16 -0.56 0.20 0.59 0.31 -0.06 -1.82
H17 0.15 -1.11 -0.04 -0.95 0.98 0.14
H18 -0.11 -0.12 -0.68 -1.78 -0.65 1.86
H19 0.19 -0.36 0.11 -2.03 -1.86 0.57
H20 -2.10 -1.34 -0.17 -4.18 -0.77 0.16
H21 -0.86 0.95 0.93 -3.50 0.73 0.79
H22 -0.05 0.87 -0.16 -2.66 -0.65 -1.71
H23 -0.11 1.44 -0.62 -2.75 1.14 -1.56
H24 1.70 -1.02 1.87 1.16 1.91 -1.09
H25 -0.09 0.48 -0.10 3.08 3.45 -0.23
H26 0.43 0.19 0.40 4.66 2.16 1.38

C/N=C/COC(F)(F)F

Energy above the relaxed shape: 2.15 eV

atom Fx Fy Fz x y z
C1 -3.12 2.92 -5.33 0.51 -1.92 -2.27
N2 0.90 1.71 4.52 0.76 -1.27 -1.11
C3 -2.51 -1.82 -2.40 -0.10 -0.58 -0.46
C4 1.04 0.10 -3.44 0.09 0.03 0.90
O5 2.69 2.78 3.84 -0.58 1.28 0.71
C6 -8.39 -3.12 -1.25 -0.25 2.15 1.92
F7 1.62 0.98 -1.38 -0.88 1.44 3.00
F8 2.25 -0.68 -0.02 -1.10 3.21 1.76
F9 2.36 0.79 -0.14 0.92 2.39 2.24
H10 0.76 -1.79 0.52 0.46 -2.96 -2.30
H11 0.22 -1.02 1.38 1.07 -1.48 -3.16
H12 0.65 -0.49 0.68 -0.53 -1.62 -2.68
H13 2.46 -0.12 0.97 -1.23 -0.47 -0.91
H14 -0.85 -1.05 1.43 -0.40 -0.53 1.63
H15 -0.07 0.80 0.60 1.17 0.00 1.01

CC(=O)c1ccc(-c2ccc(F)cc2)[nH]1

Energy above the relaxed shape: 0.45 eV

atom Fx Fy Fz x y z
C1 -0.01 -0.03 0.00 3.15 -1.34 3.12
C2 0.10 0.05 0.05 1.91 -1.58 2.30
O3 0.01 0.08 -0.04 1.27 -2.62 2.38
C4 -1.54 -2.29 0.11 1.47 -0.52 1.40
C5 6.61 3.71 2.99 1.89 0.68 1.04
C6 -1.83 0.32 -1.59 1.12 1.30 0.12
C7 -0.55 -0.20 -0.30 0.11 0.38 -0.14
C8 -0.01 -0.07 0.04 -1.04 0.46 -1.04
C9 -0.03 0.01 -0.02 -2.21 -0.25 -0.79
C10 -0.01 0.00 -0.02 -3.29 -0.17 -1.65
C11 0.01 0.00 0.01 -3.20 0.65 -2.76
F12 0.01 0.00 0.00 -4.24 0.73 -3.60
C13 -0.02 0.00 -0.03 -2.05 1.38 -3.04
C14 0.01 0.01 0.00 -0.97 1.28 -2.17
N15 -0.68 -0.50 -0.24 0.34 -0.71 0.65
H16 0.00 0.01 -0.01 3.35 -2.22 3.72
H17 0.01 0.01 -0.01 3.99 -1.13 2.47
H18 0.01 0.01 0.00 3.00 -0.47 3.77
H19 -2.16 -1.11 -1.05 2.86 1.18 1.51
H20 0.12 -0.03 0.11 1.21 2.27 -0.33
H21 0.01 -0.01 0.01 -2.29 -0.87 0.10
H22 0.00 0.00 0.00 -4.21 -0.72 -1.47
H23 0.00 0.00 0.00 -2.02 2.00 -3.92
H24 0.00 0.00 0.00 -0.07 1.82 -2.39
H25 -0.06 0.02 -0.05 -0.17 -1.57 0.67

CC(C)N=[N+]=[N-]

Energy above the relaxed shape: 5.14 eV

atom Fx Fy Fz x y z
C1 2.15 2.75 -0.37 0.94 -1.24 0.46
C2 -3.68 -10.51 9.96 0.01 -0.27 -0.17
C3 10.29 15.30 -7.45 0.36 0.81 -0.61
N4 1.38 -0.99 1.26 -1.25 -0.07 0.91
N5 -4.45 5.12 -3.53 -2.20 0.61 0.65
N6 4.48 -4.32 2.40 -3.09 1.38 0.26
H7 -0.04 -0.45 0.62 1.66 -1.45 -0.34
H8 -1.71 -2.81 0.42 0.50 -2.03 0.91
H9 0.53 0.57 -0.27 1.43 -0.81 1.33
H10 -4.27 -4.32 -5.33 -0.55 -0.75 -0.76
H11 -2.74 -0.15 2.66 1.40 0.69 -1.67
H12 -1.83 0.31 -0.82 -0.20 1.53 -1.13
H13 -0.11 -0.50 0.45 1.00 1.47 -0.01

OB(O)/C=C/C=C/C=C/C(F)(F)F

Energy above the relaxed shape: 7.36 eV

atom Fx Fy Fz x y z
O1 -1.72 6.47 -3.18 3.21 1.03 -4.04
B2 9.36 -18.22 3.15 2.15 1.45 -3.31
O3 -12.40 11.61 4.92 1.65 2.45 -3.42
C4 -3.48 -5.13 5.91 1.82 0.50 -2.18
C5 4.13 -2.44 -1.48 0.70 0.64 -1.25
C6 7.67 -0.65 -6.79 0.31 -0.30 -0.15
C7 -5.68 7.44 -0.01 -0.53 -0.08 0.73
C8 -7.26 5.54 3.45 -0.94 -0.98 1.59
C9 -0.90 -1.26 2.60 -2.02 -0.63 2.33
C10 -4.02 5.33 -2.75 -2.42 -1.59 3.54
F11 1.22 -3.13 0.71 -1.72 -2.61 3.59
F12 3.31 0.15 0.11 -3.87 -1.91 3.48
F13 0.02 -0.71 0.61 -2.31 -0.82 4.62
H14 2.67 -6.09 1.56 3.58 0.27 -3.87
H15 3.28 7.25 -7.90 1.92 2.96 -4.01
H16 -0.87 3.53 -1.53 2.31 -0.66 -1.87
H17 -1.59 2.09 -0.06 0.21 1.54 -1.30
H18 -1.02 0.91 -0.36 0.99 -1.20 -0.04
H19 2.86 -2.75 -0.15 -1.34 0.93 0.69
H20 4.29 -8.86 1.57 -0.61 -1.80 1.83
H21 0.15 -1.07 -0.38 -2.44 0.39 2.40

O=C(CF)CC(=O)c1ccc(C(F)(F)F)cc1

Energy above the relaxed shape: 0.50 eV

atom Fx Fy Fz x y z
O1 3.98 -5.50 6.87 0.43 -4.30 1.72
C2 -4.69 6.53 -8.17 -0.02 -3.66 0.94
C3 0.30 -0.37 0.55 -0.46 -4.22 -0.45
F4 0.16 0.04 0.34 -1.25 -3.35 -1.19
C5 0.37 -0.54 0.43 -0.30 -2.12 1.05
C6 -0.04 -0.25 0.10 0.57 -1.33 0.09
O7 0.04 0.02 -0.01 1.41 -1.90 -0.58
C8 -0.03 0.03 -0.01 0.37 0.14 -0.01
C9 0.01 -0.04 0.00 1.11 0.85 -0.96
C10 0.01 0.02 -0.02 0.95 2.22 -1.08
C11 -0.02 0.02 0.03 0.06 2.89 -0.25
C12 0.00 0.01 0.02 -0.09 4.37 -0.42
F13 0.00 0.00 0.00 -0.57 4.68 -1.63
F14 -0.02 -0.01 0.00 1.08 5.00 -0.29
F15 0.01 0.00 -0.01 -0.92 4.90 0.48
C16 0.01 0.01 -0.03 -0.68 2.20 0.70
C17 0.01 -0.01 0.00 -0.52 0.82 0.82
H18 -0.01 0.01 -0.02 0.44 -4.44 -1.02
H19 -0.05 -0.03 -0.10 -1.02 -5.14 -0.27
H20 0.00 -0.16 0.01 -1.35 -1.89 0.86
H21 -0.04 0.21 0.04 -0.05 -1.86 2.07
H22 -0.01 0.00 0.00 1.80 0.30 -1.59
H23 0.00 0.00 0.00 1.52 2.77 -1.82
H24 0.00 0.00 0.01 -1.36 2.73 1.34
H25 0.01 0.00 0.00 -1.10 0.29 1.56